Molecules relaxed and distorted, calculated positions (Å). Atoms in the order of the SMILES, hydrogens last

# C=CO[C@H](F)/C=C\C(C)(C)C

Relaxed:
atom x y z
C1 -2.39 3.30 0.35
C2 -3.17 2.23 0.20
O3 -2.79 0.97 -0.20
C4 -1.43 0.72 -0.26
F5 -0.90 1.37 -1.37
C6 -1.27 -0.76 -0.42
C7 -0.16 -1.49 -0.30
C8 1.28 -1.12 0.01
C9 2.07 -1.26 -1.30
C10 1.49 0.28 0.57
C11 1.81 -2.14 1.02
H12 -2.85 4.21 0.70
H13 -1.34 3.30 0.11
H14 -4.23 2.25 0.39
H15 -0.94 1.14 0.60
H16 -2.19 -1.26 -0.70
H17 -0.28 -2.55 -0.50
H18 1.96 -2.26 -1.71
H19 1.71 -0.54 -2.04
H20 3.13 -1.08 -1.12
H21 1.18 1.05 -0.13
H22 0.94 0.42 1.51
H23 2.55 0.42 0.78
H24 1.70 -3.16 0.64
H25 2.86 -1.96 1.22
H26 1.26 -2.08 1.96

0.44 eV higher:
atom x y z
C1 -2.36 3.29 0.36
C2 -3.16 2.23 0.19
O3 -2.79 0.97 -0.20
C4 -1.43 0.71 -0.27
F5 -0.92 1.36 -1.36
C6 -1.25 -0.75 -0.40
C7 -0.15 -1.50 -0.31
C8 1.29 -1.12 0.02
C9 2.04 -1.29 -1.29
C10 1.51 0.31 0.59
C11 1.80 -2.12 1.05
H12 -2.89 4.23 0.71
H13 -1.37 3.34 0.11
H14 -4.23 2.24 0.38
H15 -0.96 1.14 0.63
H16 -2.16 -1.23 -0.72
H17 -0.31 -2.55 -0.52
H18 1.98 -2.28 -1.71
H19 1.70 -0.52 -2.07
H20 3.12 -1.06 -1.12
H21 1.16 1.06 -0.14
H22 0.95 0.42 1.49
H23 2.56 0.41 0.76
H24 1.73 -3.18 0.59
H25 2.84 -1.97 1.25
H26 1.26 -2.08 1.94

# COP(=O)(OC)[C@H]1C[C@H](C)CO1

Relaxed:
atom x y z
C1 -0.33 3.74 0.47
O2 -0.73 2.38 0.26
P3 0.30 1.23 0.60
O4 1.66 1.38 0.07
O5 0.23 1.18 2.18
C6 1.29 0.55 2.91
C7 -0.59 -0.22 0.00
C8 -0.57 -0.34 -1.53
C9 -0.12 -1.79 -1.75
C10 -1.30 -2.76 -1.72
C11 0.79 -1.98 -0.55
O12 0.10 -1.36 0.53
H13 -1.09 4.36 0.02
H14 -0.27 3.95 1.54
H15 0.63 3.93 0.00
H16 1.17 -0.53 2.86
H17 2.25 0.84 2.50
H18 1.20 0.89 3.94
H19 -1.60 -0.22 0.41
H20 0.16 0.34 -1.96
H21 -1.54 -0.13 -1.97
H22 0.43 -1.90 -2.68
H23 -0.96 -3.80 -1.82
H24 -1.84 -2.68 -0.78
H25 -1.99 -2.56 -2.53
H26 0.95 -3.02 -0.27
H27 1.76 -1.49 -0.71

1.08 eV higher:
atom x y z
C1 -0.33 3.75 0.49
O2 -0.74 2.41 0.31
P3 0.27 1.27 0.63
O4 1.66 1.38 0.07
O5 0.20 1.11 2.15
C6 1.30 0.53 2.86
C7 -0.58 -0.23 -0.05
C8 -0.64 -0.26 -1.54
C9 -0.13 -1.72 -1.70
C10 -1.35 -2.75 -1.70
C11 0.82 -2.03 -0.59
O12 0.06 -1.43 0.48
H13 -1.07 4.36 0.02
H14 -0.31 3.93 1.55
H15 0.67 3.91 0.01
H16 1.14 -0.59 2.87
H17 2.28 0.82 2.49
H18 1.20 0.88 3.90
H19 -1.61 -0.19 0.40
H20 0.15 0.33 -1.94
H21 -1.58 -0.14 -1.98
H22 0.43 -1.87 -2.66
H23 -0.96 -3.77 -1.84
H24 -1.84 -2.58 -0.74
H25 -1.95 -2.54 -2.53
H26 1.00 -3.04 -0.20
H27 1.79 -1.51 -0.70

# O=CCSCc1ccc(F)cc1

0.75 eV higher:
atom x y z
O1 -2.66 -1.54 0.99
C2 -1.80 -2.45 0.97
C3 -0.48 -2.42 0.22
S4 0.82 -1.94 1.36
C5 0.33 -0.21 1.63
C6 0.45 0.67 0.42
C7 1.64 0.91 -0.13
C8 1.84 1.75 -1.26
C9 0.64 2.16 -1.92
F10 0.69 2.94 -3.00
C11 -0.61 1.91 -1.46
C12 -0.66 1.07 -0.27
H13 -1.94 -3.27 1.71
H14 -0.54 -1.71 -0.61
H15 -0.26 -3.36 -0.09
H16 -0.64 -0.20 2.09
H17 1.08 0.14 2.42
H18 2.55 0.65 0.39
H19 2.77 2.04 -1.63
H20 -1.48 2.17 -1.99
H21 -1.65 0.86 0.09

Relaxed:
atom x y z
O1 -2.61 -1.54 0.96
C2 -1.79 -2.43 1.00
C3 -0.51 -2.41 0.22
S4 0.80 -1.95 1.37
C5 0.35 -0.21 1.64
C6 0.45 0.63 0.41
C7 1.69 0.97 -0.13
C8 1.79 1.74 -1.28
C9 0.62 2.17 -1.89
F10 0.71 2.91 -3.00
C11 -0.63 1.84 -1.40
C12 -0.71 1.07 -0.24
H13 -1.90 -3.28 1.70
H14 -0.56 -1.71 -0.61
H15 -0.25 -3.41 -0.14
H16 -0.65 -0.16 2.07
H17 1.06 0.13 2.40
H18 2.59 0.63 0.36
H19 2.74 2.02 -1.70
H20 -1.52 2.19 -1.91
H21 -1.68 0.79 0.16

# C=CCSSC[S@](C)=O

0.29 eV higher:
atom x y z
C1 -2.83 -0.51 -0.26
C2 -2.58 -0.77 1.05
C3 -1.47 -0.03 1.74
S4 -0.06 -1.14 2.24
S5 0.57 -1.92 0.46
C6 1.74 -0.68 -0.13
S7 0.98 0.35 -1.39
C8 2.52 1.32 -1.71
O9 0.07 1.29 -0.71
H10 -2.29 0.18 -0.79
H11 -3.66 -1.09 -0.73
H12 -3.05 -1.52 1.61
H13 -1.08 0.82 1.16
H14 -1.79 0.36 2.74
H15 2.11 -0.08 0.65
H16 2.58 -1.22 -0.62
H17 2.79 1.78 -0.76
H18 3.27 0.70 -2.10
H19 2.23 2.09 -2.45

Relaxed:
atom x y z
C1 -2.85 -0.55 -0.23
C2 -2.56 -0.76 1.05
C3 -1.48 -0.03 1.76
S4 -0.08 -1.11 2.22
S5 0.56 -1.90 0.47
C6 1.75 -0.69 -0.15
S7 1.01 0.38 -1.41
C8 2.50 1.34 -1.71
O9 0.06 1.29 -0.72
H10 -2.31 0.20 -0.80
H11 -3.63 -1.10 -0.73
H12 -3.09 -1.52 1.62
H13 -1.09 0.79 1.16
H14 -1.81 0.35 2.73
H15 2.11 -0.07 0.67
H16 2.58 -1.23 -0.61
H17 2.81 1.80 -0.77
H18 3.28 0.70 -2.11
H19 2.23 2.11 -2.43

# CC(=O)/C=C\[C@H](O)Cl

2.42 eV higher:
atom x y z
C1 -1.47 1.52 -1.38
C2 -0.35 0.81 -0.67
O3 0.81 1.14 -0.86
C4 -0.44 -0.24 0.21
C5 0.01 -1.12 0.96
C6 1.49 -1.15 1.18
O7 2.19 0.00 1.06
Cl8 2.08 -2.45 0.00
H9 -2.03 0.81 -1.98
H10 -1.07 2.31 -2.01
H11 -2.16 1.94 -0.64
H12 -1.82 -0.49 0.22
H13 -0.51 -1.91 1.48
H14 1.71 -1.59 2.15
H15 1.87 0.48 0.27

Relaxed:
atom x y z
C1 -1.47 1.52 -1.38
C2 -0.35 0.81 -0.67
O3 0.81 1.14 -0.86
C4 -0.76 -0.30 0.21
C5 0.01 -1.12 0.96
C6 1.49 -1.15 1.18
O7 2.19 0.00 1.06
Cl8 2.08 -2.45 0.00
H9 -2.03 0.81 -1.98
H10 -1.07 2.31 -2.01
H11 -2.16 1.94 -0.64
H12 -1.82 -0.49 0.22
H13 -0.51 -1.91 1.48
H14 1.71 -1.59 2.15
H15 1.87 0.48 0.27

# C#CCC(=O)/C(=C\C=C)C(F)(F)F

0.52 eV higher:
atom x y z
C1 -2.32 2.01 1.21
C2 -1.18 1.89 1.34
C3 0.26 1.76 1.50
C4 0.72 0.43 1.05
O5 1.07 -0.39 1.87
C6 0.65 0.07 -0.42
C7 0.29 -1.14 -0.89
C8 -0.17 -2.28 -0.03
C9 -0.54 -3.38 -0.71
C10 1.02 1.17 -1.40
F11 0.11 2.10 -1.47
F12 1.23 0.68 -2.59
F13 2.17 1.78 -1.00
H14 -3.41 2.01 1.12
H15 0.73 2.57 0.91
H16 0.56 1.90 2.53
H17 0.28 -1.27 -1.95
H18 -0.18 -2.16 0.96
H19 -0.46 -3.55 -1.76
H20 -0.83 -4.23 -0.12

Relaxed:
atom x y z
C1 -2.37 1.97 1.21
C2 -1.17 1.92 1.34
C3 0.27 1.80 1.49
C4 0.72 0.41 1.04
O5 1.08 -0.41 1.85
C6 0.66 0.08 -0.42
C7 0.28 -1.13 -0.88
C8 -0.15 -2.26 -0.09
C9 -0.52 -3.41 -0.69
C10 1.03 1.16 -1.39
F11 0.10 2.12 -1.47
F12 1.22 0.69 -2.63
F13 2.17 1.76 -1.02
H14 -3.42 2.04 1.09
H15 0.78 2.57 0.91
H16 0.56 1.90 2.54
H17 0.26 -1.27 -1.96
H18 -0.17 -2.17 0.98
H19 -0.48 -3.51 -1.77
H20 -0.84 -4.26 -0.11